# Electron affinities of radicals, calculated (isolated molecules, 298.15 K, from a machine-learned potential, ±0.5 kcal/mol)

radical: anion | electron affinity (kcal/mol)
- [C]#Cc1ccc(C2CC2)o1: [C-]#Cc1ccc(C2CC2)o1 | 66.9
- [C]#Cc1ccc(C(C)(C)C)o1: [C-]#Cc1ccc(C(C)(C)C)o1 | 67.7